## Bond dissociation enthalpy by substituent (computed, isolated molecules, 298.15 K, ±2 kJ/mol)

| substituent | molecule | product | bond dissociation enthalpy (kJ/mol) |
| --- | --- | --- | --- |
| tert-butyl | CC(C)(C)COC(=S)CC#N | CC(C)(C)COC(=S)[CH]C#N + [H] | 356 |
| fluoro | N#CCC(=S)OCF | N#C[CH]C(=S)OCF + [H] | 352 |
| chloromethyl | N#CCC(=S)OCCCl | N#C[CH]C(=S)OCCCl + [H] | 356 |
| chloro | N#CCC(=S)OCCl | N#C[CH]C(=S)OCCl + [H] | 353 |
| vinyl | C=CCOC(=S)CC#N | C=CCOC(=S)[CH]C#N + [H] | 356 |
| ethyl | CCCOC(=S)CC#N | CCCOC(=S)[CH]C#N + [H] | 357 |
| methylthio | CSCOC(=S)CC#N | CSCOC(=S)[CH]C#N + [H] | 355 |
| oxiranyl | N#CCC(=S)OCC1CO1 | N#C[CH]C(=S)OCC1CO1 + [H] | 358 |

| substituent | molecule | product | bond dissociation enthalpy (kJ/mol) |
| --- | --- | --- | --- |
| aminomethyl | C#Cc1cccc(CN)c1 | C#Cc1cc[c]c(CN)c1 + [H] | 472 |
| ethyl | C#Cc1cccc(CC)c1 | C#Cc1cc[c]c(CC)c1 + [H] | 472 |
| benzyl | C#Cc1cccc(Cc2ccccc2)c1 | C#Cc1cc[c]c(Cc2ccccc2)c1 + [H] | 472 |
| dimethylamino | C#Cc1cccc(N(C)C)c1 | C#Cc1cc[c]c(N(C)C)c1 + [H] | 466 |
| methylsulfonyl | C#Cc1cccc(S(C)(=O)=O)c1 | C#Cc1cc[c]c(S(C)(=O)=O)c1 + [H] | 480 |
| carboxy | C#Cc1cccc(C(=O)O)c1 | C#Cc1cc[c]c(C(=O)O)c1 + [H] | 478 |
| formyl | C#Cc1cccc(C=O)c1 | C#Cc1cc[c]c(C=O)c1 + [H] | 477 |
| cyano | C#Cc1cccc(C#N)c1 | C#Cc1cc[c]c(C#N)c1 + [H] | 481 |

| substituent | molecule | product | bond dissociation enthalpy (kJ/mol) |
| --- | --- | --- | --- |
| isopropyl | C#CCNC(=O)c1cccc(C(C)C)c1 | C#CC[NH] + CC(C)c1cccc([C]=O)c1 | 403 |
| acetoxy | C#CCNC(=O)c1cccc(OC(C)=O)c1 | C#CC[NH] + CC(=O)Oc1cccc([C]=O)c1 | 406 |
| ethyl | C#CCNC(=O)c1cccc(CC)c1 | C#CC[NH] + CCc1cccc([C]=O)c1 | 402 |
| hydroxy | C#CCNC(=O)c1cccc(O)c1 | C#CC[NH] + O=[C]c1cccc(O)c1 | 404 |
| carboxy | C#CCNC(=O)c1cccc(C(=O)O)c1 | C#CC[NH] + O=[C]c1cccc(C(=O)O)c1 | 406 |
| tert-butyl | C#CCNC(=O)c1cccc(C(C)(C)C)c1 | C#CC[NH] + CC(C)(C)c1cccc([C]=O)c1 | 403 |
| formyl | C#CCNC(=O)c1cccc(C=O)c1 | C#CC[NH] + O=[C]c1cccc(C=O)c1 | 406 |
| methyl | C#CCNC(=O)c1cccc(C)c1 | C#CC[NH] + Cc1cccc([C]=O)c1 | 402 |